# Vibrations, calculated (gas phase, harmonic)

## CC(C)[C@@H](Br)CC(C)(C)C, C9H19Br

Harmonic vibrations (cm^-1): 37, 72, 91, 151, 174, 214, 226, 236, 240, 249, 279, 292, 305, 354, 376, 396, 416, 468, 483, 508, 662, 762, 827, 901, 932, 938, 951, 954, 961, 973, 985, 1044, 1060, 1090, 1098, 1153, 1173, 1220, 1240, 1253, 1286, 1300, 1335, 1360, 1363, 1395, 1403, 1407, 1409, 1425, 1433, 1475, 1486, 1489, 1491, 1493, 1500, 1510, 1513, 1515, 1518, 1522, 2993, 3010, 3022, 3024, 3031, 3035, 3041, 3073, 3096, 3098, 3101, 3102, 3106, 3107, 3110, 3115, 3116, 3120, 3122
Zero-point energy: 692.6 kJ/mol
Entropy at 298.15 K (vibrations below 60 cm^-1 counted as 60): 471.5 J/(mol K)
Rotational constants (GHz): 1.204, 0.614, 0.495

## Sc1ccc(-c2ccccc2)nc1, C11H9NS

Harmonic vibrations (cm^-1): 44, 56, 108, 116, 171, 261, 272, 318, 404, 410, 428, 480, 482, 550, 624, 649, 680, 704, 747, 790, 791, 850, 859, 930, 938, 941, 981, 992, 1008, 1017, 1033, 1040, 1067, 1102, 1148, 1163, 1174, 1202, 1246, 1298, 1325, 1341, 1356, 1407, 1480, 1503, 1538, 1595, 1626, 1633, 1652, 2714, 3156, 3180, 3185, 3188, 3197, 3206, 3214, 3216
Zero-point energy: 441.3 kJ/mol
Entropy at 298.15 K (vibrations below 60 cm^-1 counted as 60): 435.4 J/(mol K)
Rotational constants (GHz): 2.893, 0.311, 0.283